# Computed reaction thermochemistry (gas phase, 298.15 K, ±1.7 to 5 kJ/mol)

reaction	heat of reaction (kJ/mol)
N#CN1CCOC(Br)C1 + water (O) = NC(=O)N1CCOC(Br)C1	-137.8
N#CN1CCOC(Br)C1 + hydrogen chloride (Cl) = N#CN1CCOC(Cl)C1 + hydrogen bromide (Br)	4.0
N#CN1CCOC(Br)C1 + chlorine (ClCl) = N#CN1CCOC(Cl)(Br)C1 + hydrogen chloride (Cl)	-113.5
N#CN1CCOC(Br)C1 + ammonia (N) = N#CN1CCOC(N)C1 + hydrogen bromide (Br)	-11.5
OC1=NNCC1 + chlorine (ClCl) = OC1=NNCC1Cl + hydrogen chloride (Cl)	-113.5
OC1=NNCC1 + hydrogen ([H][H]) = OC1CCNN1	-50.3
OC1=NNCC1 + chlorine (ClCl) = OC1=NNC(Cl)C1 + hydrogen chloride (Cl)	-141.8
CCC(O)CBr + methane (C) = bromoethane (CCBr) + 1-propanol (CCCO)	33.0
CCC(O)CBr + methane (C) = propane (CCC) + OCCBr	29.7
CCC(O)CBr = CC=CCBr + water (O)	46.7
CCC(O)CBr + hydrogen chloride (Cl) = CCC(O)CCl + hydrogen bromide (Br)	9.2
C=C(C1CCC1)C1CC1 + 1,3-butadiene (C=CC=C) = C1=CCC(C2CCC2)(C2CC2)CC1	-154.1
C=C(C1CCC1)C1CC1 + hydrogen bromide (Br) = CC(Br)(C1CCC1)C1CC1	-81.4
C=C(C1CCC1)C1CC1 + hydrogen ([H][H]) = C=C(CCCC)C1CC1	-140.2
C=C(C1CCC1)C1CC1 + hydrogen ([H][H]) = CC(C1CCC1)C1CC1	-121.4
C#CC=C=O + hydrogen ([H][H]) = C=CC=C=O	-179.4
C#CC=C=O + methane (C) = propyne (C#CC) + ketene (C=C=O)	4.5
C#CC=C=O + methane (C) = acetylene (C#C) + CC=C=O	32.9
CC(=O)NC1CC(C(C)C)CCC1=O + chlorine (ClCl) = CC(=O)NC1CC(Cl)(C(C)C)CCC1=O + hydrogen chloride (Cl)	-135.9
CC(=O)NC1CC(C(C)C)CCC1=O + hydroxylamine (NO) = CC(=O)NC1CC(C(C)C)CCC1=NO + water (O)	-40.9
CC(=O)NC1CC(C(C)C)CCC1=O + hydrogen ([H][H]) = CC(=O)NC1CC(C(C)C)CCC1O	-59.7
CC(=O)NC1CC(C(C)C)CCC1=O + methanol (CO) = COC1(O)CCC(C(C)C)CC1NC(C)=O	-46.3
COC(=O)c1ncc(OC2(OC(=O)c3nsc4c3CC4)CCC2)[nH]1 + methane (C) = methyl formate (COC=O) + Cc1ncc(OC2(OC(=O)c3nsc4c3CC4)CCC2)[nH]1	33.0
COC(=O)c1ncc(OC2(OC(=O)c3nsc4c3CC4)CCC2)[nH]1 + chlorine (ClCl) = COC(=O)c1ncc(OC2(OC(=O)c3nsc4c3CC4Cl)CCC2)[nH]1 + hydrogen chloride (Cl)	-102.7
COC(=O)c1ncc(OC2(OC(=O)c3nsc4c3CC4)CCC2)[nH]1 + hydrogen ([H][H]) = CCCC(OC(=O)c1nsc2c1CC2)Oc1cnc(C(=O)OC)[nH]1	-124.6
N#CCC1C(=O)OCC1c1cccs1 + chlorine (ClCl) = N#CCC1C(=O)OCC1c1ccc(Cl)s1 + hydrogen chloride (Cl)	-104.4
N#CCC1C(=O)OCC1c1cccs1 + chlorine (ClCl) = N#CCC1C(=O)OC(Cl)C1c1cccs1 + hydrogen chloride (Cl)	-123.1
N#CCC1C(=O)OCC1c1cccs1 + chlorine (ClCl) = N#CCC1C(=O)OCC1(Cl)c1cccs1 + hydrogen chloride (Cl)	-113.1
N#CCC1C(=O)OCC1c1cccs1 + methane (C) = hydrogen cyanide (C#N) + CCC1C(=O)OCC1c1cccs1	37.1